**Calculated geometry (isolated molecules, Å, at the energy minimum)**

24
C7H10O6S
C -0.353 0.613 1.795
H 1.660 0.531 2.651
H 0.530 -0.971 -4.090
H -0.647 0.120 3.632
H -3.059 -0.411 1.944
C 1.695 0.411 -3.026
C -2.617 -0.865 1.062
C 1.141 0.669 1.711
H -2.751 -0.247 0.179
O -0.271 -1.480 0.112
O 2.401 0.787 -3.905
H -0.819 1.294 1.089
H -3.018 -1.863 0.900
C 0.438 -0.387 -3.179
H 0.256 -1.024 -2.319
H -0.400 0.300 -3.277
H 2.930 0.787 0.616
S -0.889 -1.072 1.340
O 0.115 1.354 -0.976
O -0.700 -1.855 2.533
C 1.232 0.968 -0.746
O -0.853 0.880 3.073
C 1.851 0.815 0.589
O 2.130 0.646 -1.707
SMILES: CC(=O)OC(=O)/C=C\[C@H](O)S(C)(=O)=O

18
C4H5F3N2O4
O 0.069 -0.280 -1.287
C 1.116 -0.993 0.758
C -1.576 1.391 0.020
O 1.361 -3.702 -1.373
H -2.505 1.377 0.581
F -0.872 3.277 1.245
C -1.033 2.801 0.011
F -1.882 3.604 -0.633
H 1.884 -0.303 1.105
O -0.128 -3.189 0.130
C 0.128 -0.223 -0.092
N 1.780 -2.041 0.027
H 0.615 -1.404 1.628
H 2.348 -1.747 -0.756
H -1.731 1.063 -1.004
F 0.149 2.865 -0.602
N 0.931 -3.041 -0.451
O -0.655 0.544 0.693
SMILES: O=C(CN[N+](=O)[O-])OCC(F)(F)F

31
C12H16O2S
H -0.450 2.905 -0.717
H -1.222 -3.413 2.176
O 3.110 0.981 -0.427
C -1.722 -3.246 -1.168
C 0.258 0.896 -0.304
C -1.329 -2.983 1.189
H 0.840 -0.642 -1.709
C -1.367 -1.034 -0.246
H 0.734 0.943 -2.427
H -1.768 0.962 0.382
C -1.211 0.452 -0.403
C 1.045 0.417 -1.516
O -0.777 2.027 2.247
C 1.797 2.552 2.137
H 2.009 1.505 1.937
H 1.799 2.748 3.207
H 0.687 0.429 0.585
S 0.149 2.973 1.568
H -1.921 -3.878 -2.023
H 1.303 2.819 -0.483
H -1.046 -0.963 1.872
H 3.110 0.216 -2.280
H -1.743 -1.433 -2.318
C 0.346 2.415 -0.153
H 2.525 3.186 1.634
C -1.226 -1.608 1.021
C -1.574 -3.807 0.094
C -1.619 -1.867 -1.334
H -1.616 0.773 -1.367
H -1.655 -4.877 0.226
C 2.535 0.551 -1.399
SMILES: C[S@](=O)C[C@H](CC=O)Cc1ccccc1

30
C8H14F4N2O2
F -1.292 -2.550 0.550
H 1.069 -2.008 1.149
H -2.006 -0.840 1.337
F -4.484 -0.427 0.679
H -0.300 0.575 0.288
F -4.735 1.478 -0.303
H 0.763 -0.113 -1.747
C -0.136 -0.501 0.204
H -1.380 -1.351 -2.668
H 2.532 3.459 -0.191
C -2.229 -0.921 -0.847
C 2.301 -0.303 0.811
H -2.964 -1.696 -1.051
H 3.062 -0.612 1.536
H 0.566 -1.831 -1.352
H 0.696 -0.630 2.177
N 3.252 3.164 0.454
H 4.166 1.455 1.154
C 0.965 -0.923 1.161
C 0.112 -0.839 -1.265
N -1.233 -0.796 -1.844
F -4.929 -0.357 -1.417
O 2.166 1.102 0.815
C -1.473 -1.171 0.451
C -4.238 0.262 -0.449
O -2.938 0.357 -0.725
H 2.634 -0.642 -0.179
C 3.381 1.747 0.450
H 3.672 1.414 -0.551
H 2.999 3.496 1.373
SMILES: NCOCC[C@H]1CN[C@H](OC(F)(F)F)[C@H]1F

30
C8H14F4N2O2
H 1.125 2.420 -1.458
H -0.176 -0.760 1.497
C 2.106 -0.373 -0.144
H 2.374 -0.639 0.876
F 2.744 2.736 2.715
H -4.047 -1.770 0.461
C 2.278 1.122 -0.389
O 2.025 1.807 0.901
C 3.112 2.204 1.561
F 3.962 1.198 1.817
H 0.490 -2.279 0.911
H -1.900 -2.499 1.034
N 1.255 1.431 -1.303
C 0.640 -0.671 -0.494
C -3.633 -1.176 -0.360
H -0.430 1.158 -0.011
N -4.479 -0.057 -0.601
C -1.476 -1.886 0.229
H -4.538 0.529 0.219
F 2.957 -1.071 -0.988
C 0.060 0.700 -0.874
H -3.596 -1.800 -1.257
O -2.311 -0.774 -0.018
H -0.661 0.639 -1.683
H -1.417 -2.516 -0.669
H 3.269 1.402 -0.735
C -0.096 -1.405 0.618
F 3.816 3.125 0.886
H -4.123 0.505 -1.360
H 0.673 -1.299 -1.386
SMILES: NCOCC[C@H]1CN[C@@H](OC(F)(F)F)[C@@H]1F

24
C7H7N7O2S
H -0.993 2.617 1.629
N 3.768 -2.151 0.961
H 1.029 -0.324 -0.251
N 2.712 -1.531 0.581
C -1.142 0.501 -1.479
O -0.583 -2.433 1.450
N -1.291 2.235 -2.971
H -2.330 3.135 -0.349
N 3.452 -3.229 1.740
S -1.085 -0.229 -3.002
C 0.299 -1.811 0.919
C -0.785 2.069 0.715
H -0.695 3.680 -0.721
H 0.297 1.923 0.641
C -1.250 1.852 -1.660
C -1.305 2.802 -0.512
C 2.147 -3.238 1.819
N 1.663 -2.199 1.111
H -1.854 -0.920 -0.020
O -1.438 0.810 0.869
C -1.109 -0.133 -0.120
H 1.527 -3.936 2.350
N 0.183 -0.747 0.099
N -1.215 1.257 -3.799
SMILES: O=C(N[C@H]1OCCc2nnsc21)n1cnnn1